Computed effects of one substituent (isolated molecules, 298.15 K, ±0.6 kcal/mol)

**Bond dissociation enthalpy**

| substituent | molecule | product | bond dissociation enthalpy (kcal/mol) |
| --- | --- | --- | --- |
| ethynyl | C#CCOC(=O)C(N)C1CC1 | C#C[CH]OC(=O)C(N)C1CC1 + [H] | 87.6 |
| formyl | NC(C(=O)OCC=O)C1CC1 | NC(C(=O)O[CH]C=O)C1CC1 + [H] | 89.0 |
| dimethylamino | CN(C)COC(=O)C(N)C1CC1 | CN(C)[CH]OC(=O)C(N)C1CC1 + [H] | 96.4 |
| methyl | CCOC(=O)C(N)C1CC1 | C[CH]OC(=O)C(N)C1CC1 + [H] | 98.0 |
| benzyl | NC(C(=O)OCCc1ccccc1)C1CC1 | NC(C(=O)O[CH]Cc1ccccc1)C1CC1 + [H] | 99.1 |

**Deprotonation enthalpy**

| substituent | molecule | product | deprotonation enthalpy (kcal/mol) |
| --- | --- | --- | --- |
| formyl | COC(C)CC=O | COC(C)[CH-]C=O | 356.6 |
| acetyl | COC(C)CC(C)=O | COC(C)[CH-]C(C)=O | 359.1 |
| methoxycarbonyl | COC(=O)CC(C)OC | COC(=O)[CH-]C(C)OC | 363.8 |
| cyano | COC(C)CC#N | COC(C)[CH-]C#N | 365.2 |
| carbamoyl | COC(C)CC(N)=O | COC(C)[CH-]C(N)=O | 367.7 |

| substituent | molecule | product | deprotonation enthalpy (kcal/mol) |
| --- | --- | --- | --- |
| nitro | N#CCC(=O)C(O)[N+](=O)[O-] | N#CCC(=O)[C-](O)[N+](=O)[O-] | 318.0 |
| 4-nitrophenyl | N#CCC(=O)C(O)c1ccc([N+](=O)[O-])cc1 | N#CCC(=O)[C-](O)c1ccc([N+](=O)[O-])cc1 | 322.4 |
| methoxymethyl | COCC(O)C(=O)CC#N | COC[C-](O)C(=O)CC#N | 344.3 |
| H | N#CCC(=O)CO | N#CCC(=O)[CH-]O | 346.7 |
| isopropyl | CC(C)C(O)C(=O)CC#N | CC(C)[C-](O)C(=O)CC#N | 347.7 |